# Enthalpies of homolysis (calculated, isolated molecules, 298.15 K, from a machine-learned potential, ±0.5 kcal/mol)

## CN(C)c1coc(C(N)=O)n1

| bond | radicals formed | enthalpy of homolysis (kcal/mol) |
| --- | --- | --- |
| C-N | [CH3] + C[N]c1coc(C(N)=O)n1 | 70.3 |
| C-H | [CH2]N(C)c1coc(C(N)=O)n1 + [H] | 92.6 |
| C-N | CN(C)c1coc([C]=O)n1 + [NH2] | 103.1 |
| C-N | C[N]C + NC(=O)c1n[c]co1 | 103.9 |
| C-C | CN(C)c1co[c]n1 + N[C]=O | 107.0 |
| C-H | CN(C)c1[c]oc(C(N)=O)n1 + [H] | 115.3 |
| N-H | CN(C)c1coc(C([NH])=O)n1 + [H] | 115.4 |

## CN(C)c1coc(C2CC2)n1

| bond | radicals formed | enthalpy of homolysis (kcal/mol) |
| --- | --- | --- |
| C-N | [CH3] + C[N]c1coc(C2CC2)n1 | 68.2 |
| C-H | [CH2]N(C)c1coc(C2CC2)n1 + [H] | 92.1 |
| C-H | CN(C)c1coc([C]2CC2)n1 + [H] | 99.2 |
| C-N | C[N]C + [c]1coc(C2CC2)n1 | 103.2 |
| C-H | CN(C)c1coc(C2[CH]C2)n1 + [H] | 109.0 |
| C-H | CN(C)c1[c]oc(C2CC2)n1 + [H] | 111.9 |
| C-C | CN(C)c1co[c]n1 + [CH]1CC1 | 122.4 |